# Calculated deprotonation enthalpies of Clc1cc[nH]c1 (isolated molecules, 298.15 K, ±0.018 eV)

ion formed	atom	deprotonation enthalpy (eV)
Clc1cc[n-]c1	N	15.163